Molecules in contact (computed, isolated molecules, best geometry found, against the relaxed molecules far apart, machine-learned potential, ±0.1 kcal/mol):

{"pair": "CC(=O)[SiH3] with c1ccoc1 (furan)", "energy_gained_on_contact_kcal_per_mol": 4.5, "closest_contact": "H···C 2.72 Å"}